**Isomers (computed, gas phase, 298.15 K)**

C4H5BrO2S (±1.5 kJ/mol)

{"isomer": "O=S1(=O)CCC=C1Br", "relative_enthalpy_kj_per_mol": 116.9}
{"isomer": "O=C(CS)C(=O)CBr", "relative_enthalpy_kj_per_mol": 65.1}
{"isomer": "O=C(/C=C\\S)OCBr", "relative_enthalpy_kj_per_mol": 54.2}
{"isomer": "O=C(/C=C(\\O)S)CBr", "relative_enthalpy_kj_per_mol": 32.2}
{"isomer": "CSC(=O)CC(=O)Br", "relative_enthalpy_kj_per_mol": 0.0}

C7H10BrNO (±0.8 kJ/mol)

{"isomer": "NC(=O)[C@H]1C=CCC[C@H]1Br", "relative_enthalpy_kj_per_mol": 3.0}
{"isomer": "NC(=O)[C@H]1C=CCC[C@@H]1Br", "relative_enthalpy_kj_per_mol": 0.0}

C6H7N3O3 (±0.9 kJ/mol)

{"isomer": "N#CC/C=N\\OC(=O)CC(N)=O", "relative_enthalpy_kj_per_mol": 1.7}
{"isomer": "N#CC/C=N/OC(=O)CC(N)=O", "relative_enthalpy_kj_per_mol": 0.0}

C8H11NO2 (±0.9 kJ/mol)

{"isomer": "CC(=O)O[C@H]1CCC[C@H]1C#N", "relative_enthalpy_kj_per_mol": 0.6}
{"isomer": "CC(=O)O[C@H]1CCC[C@@H]1C#N", "relative_enthalpy_kj_per_mol": 0.0}

C10H14N2O2 (±3 kJ/mol)

{"isomer": "C[C@H](CCc1ccccc1)N[N+](=O)[O-]", "relative_enthalpy_kj_per_mol": 349.0}
{"isomer": "CC(C)c1c(CN)cccc1[N+](=O)[O-]", "relative_enthalpy_kj_per_mol": 337.2}
{"isomer": "COc1ccc(C/C(CN)=N/O)cc1", "relative_enthalpy_kj_per_mol": 259.6}
{"isomer": "CN(C)c1cccc(OCC(N)=O)c1", "relative_enthalpy_kj_per_mol": 87.3}
{"isomer": "NCOC(=O)NCCc1ccccc1", "relative_enthalpy_kj_per_mol": 0.0}

C12H16Si (±2 kJ/mol)

{"isomer": "[SiH3]/C=C/c1cccc(C2CCC2)c1", "relative_enthalpy_kj_per_mol": 92.1}
{"isomer": "Cc1ccc(/C=C/[C@H]2C[C@@H]2[SiH3])cc1", "relative_enthalpy_kj_per_mol": 86.5}
{"isomer": "C[Si](C)(C)[C@H]1C=C1c1ccccc1", "relative_enthalpy_kj_per_mol": 76.4}
{"isomer": "[SiH3][C@H]1CCC=C1Cc1ccccc1", "relative_enthalpy_kj_per_mol": 13.8}
{"isomer": "Cc1ccc(C2=CCC[C@H]2[SiH3])cc1", "relative_enthalpy_kj_per_mol": 0.0}